# Electron affinities of radicals (computed, isolated molecules, 298.15 K, machine-learned potential, ±0.019 eV)

| radical | anion | electron affinity (eV) |
| --- | --- | --- |
| [CH2]C(=O)NCCO | [CH2-]C(=O)NCCO | 1.719 |
| [CH2]C(=O)OC(C)O | [CH2-]C(=O)OC(C)O | 2.108 |
| CC(=O)NCC[O] | CC(=O)NCC[O-] | 2.486 |
| CC(=O)[N]CCO | CC(=O)[N-]CCO | 3.027 |